**Computed vibrations of N[C@H](F)C(=O)NCC(=O)O, C4H7FN2O3 (gas phase, harmonic)**

Harmonic vibrations (cm^-1): 34, 45, 60, 66, 212, 272, 319, 354, 357, 450, 492, 495, 532, 585, 644, 658, 683, 787, 844, 877, 883, 1040, 1071, 1129, 1155, 1175, 1235, 1252, 1297, 1329, 1373, 1429, 1440, 1454, 1554, 1675, 1788, 1828, 3083, 3086, 3142, 3517, 3611, 3616, 3775
Zero-point energy: 81.1 kcal/mol
Entropy at 298.15 K (vibrations below 60 cm^-1 counted as 60): 423.2 J/(mol K)
Rotational constants (GHz): 2.741, 0.717, 0.676